## Conformers, calculated (isolated molecules, atoms numbered as in the SMILES, hydrogens last, ±0.004 eV)

### N#COc1cccc(N(/C=N\O)C(=O)Nc2cccnc2CO)c1

conformer: shape | ΔE (eV)
1: C2-O3-C4-C5 0°; C7-C8-N9-C10 -119°; C8-N9-C10-N11 29°; C10-N11-O12-H29 178°; C8-N9-C13-O14 179°; hydrogen bond N15-H···O23 1.99 Å | 0.000
2: C2-O3-C4-C5 -3°; C7-C8-N9-C10 125°; C8-N9-C10-N11 -33°; C10-N11-O12-H29 -177°; C8-N9-C13-O14 -176°; hydrogen bond O23-H···N20 1.96 Å | 0.043
3: C2-O3-C4-C5 -3°; C7-C8-N9-C10 145°; C8-N9-C10-N11 136°; C10-N11-O12-H29 160°; C8-N9-C13-O14 -21°; hydrogen bond O12-H···O23 1.91 Å | 0.106
4: C2-O3-C4-C5 1°; C7-C8-N9-C10 -35°; C8-N9-C10-N11 -47°; C10-N11-O12-H29 -179°; C8-N9-C13-O14 -8°; hydrogen bond N15-H···O23 1.99 Å | 0.125
5: C2-O3-C4-C5 -1°; C7-C8-N9-C10 -35°; C8-N9-C10-N11 133°; C10-N11-O12-H29 -175°; C8-N9-C13-O14 -19°; hydrogen bond O23-H···N20 1.95 Å | 0.129

### N#C[C@H]1CS[C@](C=O)(CCCc2ccccc2)[C@H](Cl)C1

1: S5-C6-C7-O8 118°; S5-C6-C9-C10 -180°; C6-C9-C10-C11 -176°; C9-C10-C11-C12 180°; C10-C11-C12-C13 -90°; C2 on C3 equatorial; C7 on C6 axial; C9 on C6 equatorial; Cl19 on C18 axial | 0.000
2: S5-C6-C7-O8 133°; S5-C6-C9-C10 66°; C6-C9-C10-C11 -173°; C9-C10-C11-C12 -179°; C10-C11-C12-C13 96°; C2 on C3 equatorial; C7 on C6 axial; C9 on C6 equatorial; Cl19 on C18 axial | 0.105
3: S5-C6-C7-O8 138°; S5-C6-C9-C10 71°; C6-C9-C10-C11 85°; C9-C10-C11-C12 54°; C10-C11-C12-C13 -106°; C2 on C3 equatorial; C7 on C6 axial; C9 on C6 equatorial; Cl19 on C18 axial | 0.143
4: S5-C6-C7-O8 133°; S5-C6-C9-C10 54°; C6-C9-C10-C11 -90°; C9-C10-C11-C12 -58°; C10-C11-C12-C13 100°; C2 on C3 equatorial; C7 on C6 axial; C9 on C6 equatorial; Cl19 on C18 axial | 0.171
5: S5-C6-C7-O8 126°; S5-C6-C9-C10 173°; C6-C9-C10-C11 177°; C9-C10-C11-C12 -63°; C10-C11-C12-C13 -71° | 0.269

### N#C[C@H]1CS[C@](C=O)(CCCc2ccccc2)[C@@H](Cl)C1

1: S5-C6-C7-O8 36°; S5-C6-C9-C10 59°; C6-C9-C10-C11 174°; C9-C10-C11-C12 61°; C10-C11-C12-C13 -107°; C2 on C3 equatorial; C7 on C6 axial; C9 on C6 equatorial; Cl19 on C18 equatorial | 0.000
2: S5-C6-C7-O8 37°; S5-C6-C9-C10 60°; C6-C9-C10-C11 177°; C9-C10-C11-C12 -178°; C10-C11-C12-C13 96°; C2 on C3 equatorial; C7 on C6 axial; C9 on C6 equatorial; Cl19 on C18 equatorial | 0.025
3: S5-C6-C7-O8 -123°; S5-C6-C9-C10 50°; C6-C9-C10-C11 179°; C9-C10-C11-C12 63°; C10-C11-C12-C13 -108°; C2 on C3 equatorial; C7 on C6 axial; C9 on C6 equatorial; Cl19 on C18 equatorial | 0.048
4: S5-C6-C7-O8 22°; S5-C6-C9-C10 61°; C6-C9-C10-C11 -94°; C9-C10-C11-C12 -56°; C10-C11-C12-C13 105°; C2 on C3 equatorial; C7 on C6 axial; C9 on C6 equatorial; Cl19 on C18 equatorial | 0.087
5: S5-C6-C7-O8 -121°; S5-C6-C9-C10 51°; C6-C9-C10-C11 -96°; C9-C10-C11-C12 -55°; C10-C11-C12-C13 -70°; C2 on C3 equatorial; C7 on C6 axial; C9 on C6 equatorial; Cl19 on C18 equatorial | 0.147

### N#C[C@H]1CS[C@@](C=O)(CCCc2ccccc2)[C@H](Cl)C1

1: S5-C6-C7-O8 -54°; S5-C6-C9-C10 -55°; C6-C9-C10-C11 -164°; C9-C10-C11-C12 65°; C10-C11-C12-C13 71°; C2 on C3 axial; C7 on C6 axial; C9 on C6 equatorial; Cl19 on C18 equatorial | 0.000
2: S5-C6-C7-O8 16°; S5-C6-C9-C10 -60°; C6-C9-C10-C11 149°; C9-C10-C11-C12 -63°; C10-C11-C12-C13 -69°; C2 on C3 equatorial; C7 on C6 equatorial; C9 on C6 axial; Cl19 on C18 axial | 0.001
3: S5-C6-C7-O8 -98°; S5-C6-C9-C10 -166°; C6-C9-C10-C11 155°; C9-C10-C11-C12 -67°; C10-C11-C12-C13 108°; C2 on C3 axial; C7 on C6 axial; C9 on C6 equatorial; Cl19 on C18 equatorial | 0.004
4: S5-C6-C7-O8 -101°; S5-C6-C9-C10 -157°; C6-C9-C10-C11 -179°; C9-C10-C11-C12 63°; C10-C11-C12-C13 -111°; C2 on C3 axial; C7 on C6 axial; C9 on C6 equatorial; Cl19 on C18 equatorial | 0.034
5: S5-C6-C7-O8 -102°; S5-C6-C9-C10 -178°; C6-C9-C10-C11 61°; C9-C10-C11-C12 59°; C10-C11-C12-C13 -139°; C2 on C3 axial; C7 on C6 axial; C9 on C6 equatorial; Cl19 on C18 equatorial | 0.048

### NCc1ccccc1C(=O)N[C@H]1C[C@H]2CCO[C@H]2c2cncnc21

1: H25-N1-C2-C3 63°; N1-C2-C3-C4 -102°; C7-C8-C9-O10 -31°; C8-C9-N11-C12 176°; C9-N11-C12-C13 89°; hydrogen bond N11-H···N1 1.89 Å | 0.000
2: H25-N1-C2-C3 -53°; N1-C2-C3-C4 96°; C7-C8-C9-O10 -141°; C8-C9-N11-C12 175°; C9-N11-C12-C13 76°; hydrogen bond N1-H···O10 2.20 Å | 0.060
3: H25-N1-C2-C3 -176°; N1-C2-C3-C4 100°; C7-C8-C9-O10 40°; C8-C9-N11-C12 -172°; C9-N11-C12-C13 -70°; hydrogen bond N11-H···N1 1.94 Å | 0.086
4: H25-N1-C2-C3 174°; N1-C2-C3-C4 -91°; C7-C8-C9-O10 133°; C8-C9-N11-C12 168°; C9-N11-C12-C13 76°; hydrogen bond N1-H···O10 2.25 Å | 0.112
5: H25-N1-C2-C3 -73°; N1-C2-C3-C4 -118°; C7-C8-C9-O10 -146°; C8-C9-N11-C12 175°; C9-N11-C12-C13 74° | 0.128

### COC(=O)c1c(F)c(NN)cc2nc(F)nc([N+](=O)[O-])c12

1: C1-O2-C3-O4 7°; O2-C3-C5-C6 -126°; C6-C8-N9-N10 -170°; C8-N9-N10-H26 -74°; N16-C17-N18-O19 -123° | 0.000
2: C1-O2-C3-O4 7°; O2-C3-C5-C6 -127°; C6-C8-N9-N10 168°; C8-N9-N10-H26 -44°; N16-C17-N18-O19 -124° | 0.001
3: C1-O2-C3-O4 3°; O2-C3-C5-C6 -60°; C6-C8-N9-N10 -167°; C8-N9-N10-H26 -75°; N16-C17-N18-O19 125° | 0.010
4: C1-O2-C3-O4 8°; O2-C3-C5-C6 -127°; C6-C8-N9-N10 -169°; C8-N9-N10-H26 -139°; N16-C17-N18-O19 -123° | 0.017
5: C1-O2-C3-O4 3°; O2-C3-C5-C6 -57°; C6-C8-N9-N10 -167°; C8-N9-N10-H26 102°; N16-C17-N18-O19 126° | 0.033